Isomers, computed (gas phase, 298.15 K):

C14H27N5O2 (±0.3 kcal/mol):

| isomer | ΔH relative to the lowest isomer listed (kcal/mol) |
| --- | --- |
| N[C@H]1CC[C@H]2[C@H](CN(C(=O)O)C3CNCNC3)CCN[C@@H]21 | 0.0 |
| N[C@H]1CC[C@H]2[C@@H](CN(C(=O)O)C3CNCNC3)CCN[C@H]21 | 0.3 |
| N[C@H]1CC[C@H]2[C@@H](CN(C(=O)O)C3CNCNC3)CCN[C@@H]21 | 2.9 |
| N[C@H]1CC[C@@H]2[C@H](CN(C(=O)O)C3CNCNC3)CCN[C@@H]21 | 6.9 |

C5H8F2O2 (±0.19 kcal/mol):

| isomer | ΔH relative to the lowest isomer listed (kcal/mol) |
| --- | --- |
| COC[C@H]1O[C@@H]1C(F)F | 0.0 |
| COC[C@H]1O[C@H]1C(F)F | 1.5 |

C7H16NP (±0.19 kcal/mol):

| isomer | ΔH relative to the lowest isomer listed (kcal/mol) |
| --- | --- |
| CN(C)/C=C/CP(C)C | 0.0 |
| CN(C)/C=C\CP(C)C | 3.8 |

C7H4N4 (±0.5 kcal/mol):

| isomer | ΔH relative to the lowest isomer listed (kcal/mol) |
| --- | --- |
| N#CCc1ccnc(C#N)n1 | 0.0 |
| N#Cc1ccc2c[nH]nc2n1 | 3.6 |
| N#Cc1cccnc1C=[N+]=[N-] | 21.4 |
| C#Cc1cccnc1N=[N+]=[N-] | 57.7 |

C12H20N2O4 (±0.3 kcal/mol):

| isomer | ΔH relative to the lowest isomer listed (kcal/mol) |
| --- | --- |
| CO[C@]1(C(C)(C)CC#N)C[C@@H](N)O[C@]1(C=O)CO | 0.0 |
| CO[C@]1(C(C)(C)CC#N)C[C@H](N)O[C@@]1(C=O)CO | 1.5 |
| CO[C@]1(C(C)(C)CC#N)C[C@@H](N)O[C@@]1(C=O)CO | 2.7 |
| CO[C@]1(C(C)(C)CC#N)C[C@H](N)O[C@]1(C=O)CO | 2.8 |

C13H10N2O (±0.3 kcal/mol):

| isomer | ΔH relative to the lowest isomer listed (kcal/mol) |
| --- | --- |
| C=C[C@H](C#N)O/C=C\c1ccc(C#N)cc1 | 0.0 |
| C=C[C@H](C#N)O/C=C/c1ccc(C#N)cc1 | 0.0 |